Computed effects of one substituent (isolated molecules, 298.15 K, from a machine-learned potential, ±2 kJ/mol)

Bond dissociation enthalpy:

substituent	molecule	product	bond dissociation enthalpy (kJ/mol)
amino	CSCC(=O)C(=O)CN	CSCC(=O)C(=O)[CH]N + [H]	300.6
dimethylamino	CSCC(=O)C(=O)CN(C)C	CSCC(=O)C(=O)[CH]N(C)C + [H]	303.4
4-methoxyphenyl	COc1ccc(CC(=O)C(=O)CSC)cc1	COc1ccc([CH]C(=O)C(=O)CSC)cc1 + [H]	342.8
4-nitrophenyl	CSCC(=O)C(=O)Cc1ccc([N+](=O)[O-])cc1	CSCC(=O)C(=O)[CH]c1ccc([N+](=O)[O-])cc1 + [H]	354.3
4-(trifluoromethyl)phenyl	CSCC(=O)C(=O)Cc1ccc(C(F)(F)F)cc1	CSCC(=O)C(=O)[CH]c1ccc(C(F)(F)F)cc1 + [H]	355.4
H	CSCC(=O)C(C)=O	[CH2]C(=O)C(=O)CSC + [H]	399.0

substituent	molecule	product	bond dissociation enthalpy (kJ/mol)
acetyl	CC(=O)CNC(=O)NCS	CC(=O)CN[C]=O + [NH]CS	395.5
methyl	CCNC(=O)NCS	CCN[C]=O + [NH]CS	396.0
ethynyl	C#CCNC(=O)NCS	C#CCN[C]=O + [NH]CS	396.6
vinyl	C=CCNC(=O)NCS	C=CCN[C]=O + [NH]CS	396.7
methoxycarbonyl	COC(=O)CNC(=O)NCS	COC(=O)CN[C]=O + [NH]CS	397.0
carboxy	O=C(O)CNC(=O)NCS	O=[C]NCC(=O)O + [NH]CS	397.9
formyl	O=CCNC(=O)NCS	O=[C]NCC=O + [NH]CS	400.1
trifluoromethyl	O=C(NCS)NCC(F)(F)F	O=[C]NCC(F)(F)F + [NH]CS	401.5
chloro	O=C(NCS)NCCl	O=[C]NCCl + [NH]CS	403.5
bromo	O=C(NCS)NCBr	O=[C]NCBr + [NH]CS	405.0
hydroxy	O=C(NCO)NCS	O=[C]NCO + [NH]CS	405.7
methylsulfonyl	CS(=O)(=O)CNC(=O)NCS	CS(=O)(=O)CN[C]=O + [NH]CS	406.5

Deprotonation enthalpy:

substituent	molecule	product	deprotonation enthalpy (kJ/mol)
nitro	O=C(O)N1CCC([N+](=O)[O-])CC1=O	O=C(O)N1CC[C-]([N+](=O)[O-])CC1=O	1417.5
formyl	O=CC1CCN(C(=O)O)C(=O)C1	O=C[C-]1CCN(C(=O)O)C(=O)C1	1443.1
acetyl	CC(=O)C1CCN(C(=O)O)C(=O)C1	CC(=O)[C-]1CCN(C(=O)O)C(=O)C1	1463.1
carboxy	O=C(O)C1CCN(C(=O)O)C(=O)C1	O=C(O)[C-]1CCN(C(=O)O)C(=O)C1	1465.0
methylsulfonyl	CS(=O)(=O)C1CCN(C(=O)O)C(=O)C1	CS(=O)(=O)[C-]1CCN(C(=O)O)C(=O)C1	1467.9
methoxycarbonyl	COC(=O)C1CCN(C(=O)O)C(=O)C1	COC(=O)[C-]1CCN(C(=O)O)C(=O)C1	1478.2
cyano	N#CC1CCN(C(=O)O)C(=O)C1	N#C[C-]1CCN(C(=O)O)C(=O)C1	1480.9
carbamoyl	NC(=O)C1CCN(C(=O)O)C(=O)C1	NC(=O)[C-]1CCN(C(=O)O)C(=O)C1	1494.0